Bonds broken and formed (calculated, isolated molecules, 298.15 K, bond dissociation enthalpies in kcal/mol, ±0.6 kcal/mol):

NCc1cc(C(F)(F)F)cc(S)n1 + [H][H] (hydrogen) → NCc1cccc(S)n1 + FC(F)F (fluoroform); broken C-C in NCc1cc(C(F)(F)F)cc(S)n1 108.4, H-H in [H][H] (hydrogen) 104.1; formed C-H in NCc1cccc(S)n1 111.4, C-H in FC(F)F (fluoroform) 106.6; ΔH 212.5 - 218.0 = -5.5 kcal/mol

NCc1cc(C2CC2)cc(CO)n1 + CCl (chloromethane) → C (methane) + NCc1cc(C2CC2)c(Cl)c(CO)n1; broken H-C in NCc1cc(C2CC2)cc(CO)n1 113.1, C-Cl in CCl (chloromethane) 83.6; formed H-C in C (methane) 104.7, C-Cl in NCc1cc(C2CC2)c(Cl)c(CO)n1 96.9; ΔH 196.7 - 201.6 = -4.9 kcal/mol

NCc1cc(CN)nc(Cc2ccccc2)c1 + F (hydrogen fluoride) → NF + Cc1cc(CN)nc(Cc2ccccc2)c1; broken N-C in NCc1cc(CN)nc(Cc2ccccc2)c1 74.0, F-H in F (hydrogen fluoride) 136.3; formed N-F in NF 69.7, C-H in Cc1cc(CN)nc(Cc2ccccc2)c1 90.5; ΔH 210.3 - 160.2 = 50.1 kcal/mol